Conformers of C1CC[C@H]2COC[C@H]3CCN[C@H]3N[C@H]2CC1 (calculated, isolated molecules, atoms numbered as in the SMILES, hydrogens last, ±0.4 kJ/mol)

conformer: shape | relative energy (kJ/mol)
1: differs in other angles | 0.0
2: hydrogen bond N13-H···O6 2.28 Å | 0.7
3: differs in other angles | 6.1
4: differs in other angles | 12.0